Isomers (calculated, isolated molecules, 298.15 K)

C7H10N2O3 (±0.9 kJ/mol):

isomer: ΔH relative to the lowest isomer listed (kJ/mol)
CC(=O)N/C=C/C=N/OC(C)=O: 22
CC(=O)N/C=C\C=N/OC(C)=O: 23
CC(=O)N/C=C/C=N\OC(C)=O: 20
CC(=O)N/C=C\C=N\OC(C)=O: 0

C14H19NO4S2 (±1.3 kJ/mol):

N#C[C@]1(CC(=O)[C@H]2COC[C@H]3CCOCO[C@H]32)CS[C@H]1S: 22
N#C[C@]1(CC(=O)[C@H]2COC[C@@H]3CCOCO[C@@H]32)CS[C@H]1S: 23
N#C[C@]1(CC(=O)[C@H]2COC[C@H]3CCOCO[C@@H]32)CS[C@H]1S: 0
N#C[C@]1(CC(=O)[C@H]2COC[C@@H]3CCOCO[C@H]32)CS[C@H]1S: 14

C4H10NO3P (±1.7 kJ/mol):

CP(C)C[C@H](O)[N+](=O)[O-]: 488
CN(C)/C=C/P(=O)(O)O: 0

C13H13NO (±3 kJ/mol):

OCc1cnccc1Cc1ccccc1: 0
COc1ccncc1Cc1ccccc1: 21